Conformers (computed, isolated molecules, atoms numbered as in the SMILES, hydrogens last, from a machine-learned potential, ±0.1 kcal/mol)

CN[C@]12CC[C@](OC)([N+](=O)[O-])[C@@H]1C[C@H](/C=N\c1ccccn1)CS2

conformer	shape	energy above the lowest (kcal/mol)
1	C1-N2-C3-C4 -57°; C5-C6-O7-C8 -58°; C5-C6-N9-O10 -37°; C13-C14-C15-N16 134°; C15-N16-C17-C18 -127°; N2 on C3 axial; C4 on C3 equatorial; C6 on C12 equatorial; C15 on C14 equatorial; hydrogen bond N2-H···O10 2.06 Å	0.00
2	C1-N2-C3-C4 -66°; C5-C6-O7-C8 -65°; C5-C6-N9-O10 12°; C13-C14-C15-N16 135°; C15-N16-C17-C18 -127°; N2 on C3 axial; C4 on C3 equatorial; C6 on C12 equatorial; C15 on C14 equatorial	0.21
3	C1-N2-C3-C4 -63°; C5-C6-O7-C8 167°; C5-C6-N9-O10 -164°; C13-C14-C15-N16 103°; C15-N16-C17-C18 130°; N2 on C3 axial; C4 on C3 equatorial; C6 on C12 equatorial; C15 on C14 equatorial	1.12
4	C1-N2-C3-C4 -70°; C5-C6-O7-C8 -66°; C5-C6-N9-O10 180°; C13-C14-C15-N16 -91°; C15-N16-C17-C18 -123°; N2 on C3 axial; C4 on C3 equatorial; C6 on C12 equatorial; C15 on C14 equatorial	1.59
5	C1-N2-C3-C4 -63°; C5-C6-O7-C8 166°; C5-C6-N9-O10 -167°; C13-C14-C15-N16 134°; C15-N16-C17-C18 -128°; N2 on C3 axial; C4 on C3 equatorial; C6 on C12 equatorial; C15 on C14 equatorial	1.61

CN(C)CN/C(=C/[C@]12CCN[C@H]1[C@H](C#N)CCO2)c1nnns1

conformer	shape	energy above the lowest (kcal/mol)
1	C1-N2-C4-N5 -167°; N2-C4-N5-C6 -168°; C4-N5-C6-C7 -123°; C6-C7-C8-C9 -88°; N5-C6-C19-N20 -132°; C7 on C8 axial; C9 on C8 equatorial; N11 on C12 axial; C14 on C13 axial	0.00
2	C1-N2-C4-N5 -168°; N2-C4-N5-C6 -97°; C4-N5-C6-C7 -3°; C6-C7-C8-C9 -87°; N5-C6-C19-N20 -128°; C7 on C8 axial; C9 on C8 equatorial; N11 on C12 axial; C14 on C13 axial	0.05
3	C1-N2-C4-N5 62°; N2-C4-N5-C6 96°; C4-N5-C6-C7 4°; C6-C7-C8-C9 -85°; N5-C6-C19-N20 72°; C7 on C8 axial; C9 on C8 equatorial; N11 on C12 axial; C14 on C13 axial	0.70
4	C1-N2-C4-N5 -72°; N2-C4-N5-C6 -56°; C4-N5-C6-C7 -73°; C6-C7-C8-C9 -89°; N5-C6-C19-N20 69°; C7 on C8 axial; C9 on C8 equatorial; N11 on C12 axial; C14 on C13 axial	2.43